Calculated enthalpies of isomers (gas phase, 298.15 K)

C10H6F3N3O2 (±0.03 eV):

isomer: enthalpy above the lowest of these (eV)
- C#Cc1nc(C(N)=O)cc(C(F)(F)F)c1/C=N/O: 1.266
- FC(F)(F)Oc1nncnc1Oc1ccccc1: 0.000

C13H20N2O2SSi (±0.013 eV):

- C[Si](C)(C)[C@H]1S[C@H](C(=O)Oc2cccnc2)C[C@@H]1N: 0.041
- C[Si](C)(C)[C@H]1S[C@H](C(=O)Oc2cccnc2)C[C@H]1N: 0.031
- C[Si](C)(C)[C@H]1S[C@@H](C(=O)Oc2cccnc2)C[C@H]1N: 0.012
- C[Si](C)(C)[C@H]1S[C@@H](C(=O)Oc2cccnc2)C[C@@H]1N: 0.000

C13H15NO (±0.03 eV):

- Nc1ccc([C@H]2CCC=C[C@@H]2C=O)cc1: 0.466
- C=C[C@H]1CCN(c2ccccc2)C(=O)C1: 0.261
- COc1ccnc2cc(C(C)C)ccc12: 0.000

C14H18N8O2 (±0.015 eV):

- CN[C@](C/N=N\c1ccccc1C(N)=O)(NC(C)=O)n1ccnn1: 0.437
- CN[C@](C/N=N/c1ccccc1C(N)=O)(NC(C)=O)n1ccnn1: 0.000

C4H8ClNO (±0.007 eV):

- OC/C=N\CCCl: 0.273
- OC/C=N/CCCl: 0.000

C8H9NO (±0.02 eV):

- C#C/C=N/C(=O)CC1CC1: 2.934
- CC(=O)C/C=C/C=C\C#N: 0.917
- O=CCNc1ccccc1: 0.197
- NCc1cccc(C=O)c1: 0.000

C7H10O2S (±0.02 eV):

- CC#CCOC(=S)COC: 1.655
- C#CCCCS(=O)(=O)C=C: 1.542
- C=CS(=O)(=O)CCC#CC: 1.415
- C#CC/C=C/CS(C)(=O)=O: 1.350
- C=C(C)CC(=S)OCC=O: 0.139
- C[S@](=O)CCc1ccco1: 0.124
- C#CC[C@H](CSC)C(=O)O: 0.014
- C#CCC[C@H](SC)C(=O)O: 0.000

C6H4BrN3O2 (±0.01 eV):

- O=C(/C=N\O)c1nccnc1Br: 0.148
- O=C(/C=N/O)c1nccnc1Br: 0.000